Calculated positions (pm), relaxed molecules. Atoms in the order of the SMILES, hydrogens last

14
C4H8O2
C -127.9 -61.2 119.5
C -42.1 -111.3 7.3
O -61.3 -52.1 -121.7
C 65.9 -35.4 -56.4
C 101.4 106.0 -23.0
O 133.1 178.2 -140.9
H -138.7 46.7 117.0
H -227.1 -105.6 112.4
H -84.7 -90.2 215.3
H -32.5 -219.3 2.6
H 145.8 -91.5 -103.8
H 191.0 108.2 38.9
H 20.5 154.6 31.4
H 56.5 172.8 -198.5

SMILES: C[C@H]1O[C@H]1CO


30
C8H19NSi2
C 285.4 81.4 46.6
C 316.4 -37.6 -4.9
C 216.6 -140.1 -51.1
Si 231.7 -172.1 -237.1
N 77.5 -108.7 -23.4
C 30.4 -114.7 106.7
C -78.5 -51.7 154.9
Si -190.1 64.5 62.9
C -319.2 126.9 182.5
C -94.6 211.2 -4.7
C -273.9 -22.3 -80.2
H 182.8 111.5 62.2
H 362.9 150.6 76.1
H 420.6 -64.9 -17.5
H 239.2 -235.5 -2.2
H 373.7 -183.0 -275.3
H 160.6 -296.1 -272.9
H 170.5 -57.4 -307.4
H 40.3 -32.9 -78.6
H 89.1 -181.3 169.1
H -102.2 -74.7 258.2
H -386.3 198.1 134.4
H -272.6 177.0 267.6
H -379.5 44.7 221.1
H -43.2 264.5 75.4
H -163.0 281.3 -53.0
H -19.6 183.4 -79.1
H -201.4 -64.9 -149.8
H -336.4 -104.2 -44.2
H -337.4 46.7 -136.0

SMILES: C=C[C@H]([SiH3])N/C=C\[Si](C)(C)C